Enthalpies of isomers of C11H20N2O3S (computed, isolated molecules, 298.15 K, machine-learned potential, ±0.3 kcal/mol):

isomer	ΔH relative to the lowest isomer listed (kcal/mol)
CC(=O)[C@]1(C)C[C@@H](OCCC(N)=O)SC[C@@H]1N	1.0
CC(=O)[C@]1(C)C[C@H](OCCC(N)=O)SC[C@H]1N	0.0
CC(=O)[C@]1(C)C[C@@H](OCCC(N)=O)SC[C@H]1N	1.6
CC(=O)[C@]1(C)C[C@H](OCCC(N)=O)SC[C@@H]1N	3.1